## Conformers (calculated, isolated molecules, atoms numbered as in the SMILES, hydrogens last, from a machine-learned potential, ±0.1 kcal/mol)

### NC(=O)c1ncncc1C[C@@H]1CC[C@H](Cl)C[C@H](Br)NC1

conformer: shape, energy above the lowest (kcal/mol)
- 1: H21-N1-C2-O3 179°; N1-C2-C4-N5 2°; C8-C9-C10-C11 102°; C9-C10-C11-C12 -74°, 0.00
- 2: H21-N1-C2-O3 175°; N1-C2-C4-N5 7°; C8-C9-C10-C11 79°; C9-C10-C11-C12 -173°, 1.55
- 3: H21-N1-C2-O3 179°; N1-C2-C4-N5 2°; C8-C9-C10-C11 101°; C9-C10-C11-C12 -70°, 2.28
- 4: H21-N1-C2-O3 -173°; N1-C2-C4-N5 -11°; C8-C9-C10-C11 87°; C9-C10-C11-C12 63°, 2.44
- 5: H21-N1-C2-O3 4°; N1-C2-C4-N5 8°; C8-C9-C10-C11 -13°; C9-C10-C11-C12 -69°, 3.71

### NC(=O)c1ncncc1CCCc1c[nH]cn1

- 1: H18-N1-C2-O3 -3°; N1-C2-C4-N5 -5°; C8-C9-C10-C11 -98°; C9-C10-C11-C12 65°; C10-C11-C12-C13 67°, 0.00
- 2: H18-N1-C2-O3 -177°; N1-C2-C4-N5 2°; C8-C9-C10-C11 77°; C9-C10-C11-C12 69°; C10-C11-C12-C13 -71°, 0.02
- 3: H18-N1-C2-O3 -1°; N1-C2-C4-N5 -6°; C8-C9-C10-C11 108°; C9-C10-C11-C12 -77°; C10-C11-C12-C13 63°, 0.31
- 4: H18-N1-C2-O3 4°; N1-C2-C4-N5 6°; C8-C9-C10-C11 93°; C9-C10-C11-C12 180°; C10-C11-C12-C13 59°, 0.55
- 5: H18-N1-C2-O3 -177°; N1-C2-C4-N5 -2°; C8-C9-C10-C11 103°; C9-C10-C11-C12 -57°; C10-C11-C12-C13 -59°, 0.64